**Computed reaction enthalpies from bond strengths (gas phase, 298.15 K, bond dissociation enthalpies in kcal/mol, ±0.6 kcal/mol)**

C=CC(O)c1ccc(C(F)(F)F)cc1 + C (methane) → C=CC(C)c1ccc(C(F)(F)F)cc1 + O (water); broken C-O in C=CC(O)c1ccc(C(F)(F)F)cc1 73.2, C-H in C (methane) 104.7; formed C-C in C=CC(C)c1ccc(C(F)(F)F)cc1 67.4, O-H in O (water) 118.6; ΔH 177.9 - 186.0 = -8.1 kcal/mol